**Conformers (computed, isolated molecules, atoms numbered as in the SMILES, hydrogens last, ±0.1 kcal/mol)**

**COCC(=O)O[C@@H](C)CNC(C)=O**

conformer,shape,relative energy (kcal/mol)
1,C1-O2-C3-C4 -76°; O2-C3-C4-O5 0°; C3-C4-O6-C7 169°; C4-O6-C7-C8 149°; O6-C7-C9-N10 59°,0.00
2,C1-O2-C3-C4 74°; O2-C3-C4-O5 -3°; C3-C4-O6-C7 180°; C4-O6-C7-C8 81°; O6-C7-C9-N10 63°,0.84
3,C1-O2-C3-C4 74°; O2-C3-C4-O5 -3°; C3-C4-O6-C7 180°; C4-O6-C7-C8 81°; O6-C7-C9-N10 63°,0.92
4,C1-O2-C3-C4 74°; O2-C3-C4-O5 -3°; C3-C4-O6-C7 -178°; C4-O6-C7-C8 80°; O6-C7-C9-N10 -62°,0.94
5,C1-O2-C3-C4 -76°; O2-C3-C4-O5 3°; C3-C4-O6-C7 -179°; C4-O6-C7-C8 155°; O6-C7-C9-N10 -63°,1.16

**CC(=O)[C@@H]1CCC[C@@H]2CNC[C@@H]21**

conformer,shape,relative energy (kcal/mol)
1,C1-C2-C4-C5 -159°; C2 on C4 equatorial; C9 on C8 equatorial; C11 on C12 axial,0.00
2,C1-C2-C4-C5 -162°; C2 on C4 equatorial; C9 on C8 equatorial; C11 on C12 axial,0.20
3,C1-C2-C4-C5 -46°; C2 on C4 equatorial; C9 on C8 equatorial; C11 on C12 axial,0.37
4,C1-C2-C4-C5 -47°; C2 on C4 equatorial; C9 on C8 equatorial; C11 on C12 axial,0.98
5,C1-C2-C4-C5 29°; C2 on C4 equatorial; C9 on C8 equatorial; C11 on C12 axial,1.49